# Computed geometry (isolated molecules, Å, at the energy minimum)

## CC(=O)O[C@@H]1O[C@H]1CCl, C5H7ClO3

16
CC(=O)O[C@@H]1O[C@H]1CCl C5H7ClO3
C 0.0916 -1.3183 -2.6487
C -0.3447 -0.2781 -0.3467
O -1.7085 0.5309 1.7265
H -1.3333 0.0624 -0.6208
C 0.5328 -0.9805 -1.2604
O -0.1879 -1.6701 -0.2169
H 0.9191 0.9326 3.1997
C 0.2115 1.6012 2.7125
C -0.5492 0.8307 1.6816
H -0.9916 -1.3327 -2.7172
H 0.4902 -2.2776 -2.9653
O 0.2673 0.4866 0.6419
H 1.6000 -0.9026 -1.0919
H -0.4793 2.0012 3.4453
H 0.7796 2.3993 2.2418
Cl 0.7022 -0.0851 -3.7814

Rotational constants (GHz): 3.425, 0.568, 0.533

## C=CCC(=O)CCC(=O)O, C7H10O3

20
C=CCC(=O)CCC(=O)O C7H10O3
H 1.6490 -0.4975 -0.8998
H -0.0408 1.8481 1.0519
O 0.2472 -1.8931 1.9221
O -1.6138 -1.8025 3.1638
C 0.8815 0.8274 -3.6635
O -1.2808 -0.2858 -0.5438
H -0.7937 0.7126 3.1151
H 1.4540 1.2270 -1.1245
C 0.5358 0.0315 -2.6541
C -0.2092 0.1974 -0.2567
H 1.4866 1.7104 -3.5036
H -1.3868 -2.7362 3.2552
C -0.6711 -1.2582 2.3728
H -1.9357 0.3430 1.8347
H -0.0814 -0.8385 -2.8349
H 0.5681 0.6175 -4.6754
C -0.9036 0.2107 2.1535
C 0.0597 0.7622 1.1242
C 0.9412 0.2692 -1.2368
H 1.0935 0.5547 1.3999

Rotational constants (GHz): 3.601, 0.581, 0.570